# Calculated electron affinities of radicals (gas phase, 298.15 K, machine-learned potential, ±0.02 eV)

radical,anion,electron affinity (eV)
[CH2]C(=O)CNCC#N,[CH2-]C(=O)CNCC#N,2.425
CC(=O)[CH]NCC#N,CC(=O)[CH-]NCC#N,1.728
CC(=O)C[N]CC#N,CC(=O)C[N-]CC#N,1.972
CC(=O)CN[CH]C#N,CC(=O)CN[CH-]C#N,1.132
[CH2]C(=O)CNCC(C)=O,[CH2-]C(=O)CNCC(C)=O,2.296
CC(=O)[CH]NCC(C)=O,CC(=O)[CH-]NCC(C)=O,1.364
CC(=O)C[N]CC(C)=O,CC(=O)C[N-]CC(C)=O,1.740
[CH2]C(=O)CNCC(N)=O,[CH2-]C(=O)CNCC(N)=O,2.460
CC(=O)[CH]NCC(N)=O,CC(=O)[CH-]NCC(N)=O,1.928
CC(=O)C[N]CC(N)=O,CC(=O)C[N-]CC(N)=O,1.861
CC(=O)CN[CH]C(N)=O,CC(=O)CN[CH-]C(N)=O,1.298
CC(=O)CNCC([NH])=O,CC(=O)CNCC([NH-])=O,3.228